Reaction thermochemistry (computed, gas phase, 298.15 K, from a machine-learned potential, ±0.03 eV):

reaction	heat of reaction (eV)	ΔG (eV)	log10 K
N#Cc1cscc1CO + water, O → NC(=O)c1cscc1CO	-0.907	-0.366	6.2
N#Cc1cscc1CO + methane, C → hydrogen cyanide, C#N + Cc1cscc1CO	0.362	0.344	-5.8
CC(C)(F)C[N+](=O)[O-] + chlorine, ClCl → CC(F)(CCl)C[N+](=O)[O-] + hydrogen chloride, Cl	-1.117	-1.089	18.4
CC(C)(F)C[N+](=O)[O-] + methane, C → CC(C)F + CC[N+](=O)[O-]	0.183	0.065	-1.1
C1CC2SCC2CO1 + chlorine, ClCl → ClC12CCOCC1CS2 + hydrogen chloride, Cl	-1.373	-1.340	22.6
C1CC2SCC2CO1 + hydrogen peroxide, OO → O=S1CC2COCCC21 + water, O	-2.316	-2.263	38.3
C=CCCCOO + hydrogen chloride, Cl → OOCCCCCCl	-0.623	-0.153	2.6
C=CCCCOO + hydrogen chloride, Cl → CC(Cl)CCCOO	-0.861	-0.328	5.6
N#CC=CC(N)O + methane, C → hydrogen cyanide, C#N + CC=CC(N)O	0.393	0.378	-6.4
N#CC=CC(N)O + methane, C → acrylonitrile, C=CC#N + CC(N)O	0.178	0.103	-1.7
C=NC(=O)CCC(=O)O + hydrogen, [H][H] → CNC(=O)CCC(=O)O	-1.576	-1.216	20.6
C=NC(=O)CCC(=O)O + methanol, CO → C=NC(=O)CCC(=O)OC + water, O	-0.220	-0.164	2.8
C=CCCC(=N)CCl + chlorine, ClCl → C=CCC(Cl)C(=N)CCl + hydrogen chloride, Cl	-1.278	-1.240	21.0
C=CCCC(=N)CCl + chlorine, ClCl → C=CC(Cl)CC(=N)CCl + hydrogen chloride, Cl	-1.327	-1.305	22.1